Computed bonds broken and formed (isolated molecules, 298.15 K, bond dissociation enthalpies in kJ/mol, from a machine-learned potential, ±2 kJ/mol)

N#CC1NCCC1N + hydrogen bromide (Br) → NBr + N#CC1CCCN1; broken N-C in N#CC1NCCC1N 360.5, Br-H in hydrogen bromide (Br) 364.7; formed N-Br in NBr 217.8, C-H in N#CC1CCCN1 413.3; ΔH 725.2 - 631.1 = 94.1 kJ/mol

c1ccn(C2CCC2)c1 + methane (C) → methylcyclobutane (CC1CCC1) + pyrrole (c1cc[nH]c1); broken C-N in c1ccn(C2CCC2)c1 346.1, C-H in methane (C) 438.0; formed C-C in methylcyclobutane (CC1CCC1) 378.5, N-H in pyrrole (c1cc[nH]c1) 397.7; ΔH 784.1 - 776.2 = 7.9 kJ/mol